Conformers (computed, gas phase, atoms numbered as in the SMILES, hydrogens last, ±0.004 eV)

**CC(=O)N/C=C/C=C\C(C)(C)C**

conformer: shape | energy above the lowest (eV)
1: C1-C2-N4-C5 -178°; C2-N4-C5-C6 180°; C5-C6-C7-C8 -180°; C7-C8-C9-C10 180° | 0.000
2: C1-C2-N4-C5 178°; C2-N4-C5-C6 -180°; C5-C6-C7-C8 -180°; C7-C8-C9-C10 0° | 0.017
3: C1-C2-N4-C5 0°; C2-N4-C5-C6 -180°; C5-C6-C7-C8 -180°; C7-C8-C9-C10 -62° | 0.052
4: C1-C2-N4-C5 -177°; C2-N4-C5-C6 -1°; C5-C6-C7-C8 179°; C7-C8-C9-C10 -180° | 0.060
5: C1-C2-N4-C5 0°; C2-N4-C5-C6 180°; C5-C6-C7-C8 -180°; C7-C8-C9-C10 121° | 0.069

**CC(=O)N/C=C\C=C/C(C)(C)C**

1: C1-C2-N4-C5 -178°; C2-N4-C5-C6 180°; C5-C6-C7-C8 180°; C7-C8-C9-C10 -180° | 0.000
2: C1-C2-N4-C5 0°; C2-N4-C5-C6 -178°; C5-C6-C7-C8 180°; C7-C8-C9-C10 -179° | 0.055
3: C1-C2-N4-C5 -179°; C2-N4-C5-C6 177°; C5-C6-C7-C8 -68°; C7-C8-C9-C10 -128° | 0.077
4: C1-C2-N4-C5 2°; C2-N4-C5-C6 180°; C5-C6-C7-C8 -175°; C7-C8-C9-C10 -123° | 0.077

**CC(=O)N/C=C\C=C\C(C)(C)C**

1: C1-C2-N4-C5 -178°; C2-N4-C5-C6 180°; C5-C6-C7-C8 180°; C7-C8-C9-C10 -121° | 0.000
2: C1-C2-N4-C5 0°; C2-N4-C5-C6 179°; C5-C6-C7-C8 -180°; C7-C8-C9-C10 -121° | 0.051
3: C1-C2-N4-C5 -175°; C2-N4-C5-C6 178°; C5-C6-C7-C8 42°; C7-C8-C9-C10 122° | 0.067
4: C1-C2-N4-C5 4°; C2-N4-C5-C6 179°; C5-C6-C7-C8 41°; C7-C8-C9-C10 123° | 0.130

**CC(=O)Nc1csc(C(N)=O)n1**

1: C1-C2-N4-C5 179°; C2-N4-C5-C6 0°; S7-C8-C9-N10 -180°; C8-C9-N10-H18 180° | 0.000
2: C1-C2-N4-C5 0°; C2-N4-C5-C6 1°; S7-C8-C9-N10 -180°; C8-C9-N10-H18 -179° | 0.193
3: C1-C2-N4-C5 0°; C2-N4-C5-C6 -180°; S7-C8-C9-N10 180°; C8-C9-N10-H18 -180° | 0.231
4: C1-C2-N4-C5 179°; C2-N4-C5-C6 0°; S7-C8-C9-N10 0°; C8-C9-N10-H18 -179° | 0.289
5: C1-C2-N4-C5 -178°; C2-N4-C5-C6 179°; S7-C8-C9-N10 180°; C8-C9-N10-H18 0° | 0.324

**F/C=C/OCC(F)(F)F**

1: C2-C3-O4-C5 -1°; C3-O4-C5-C6 -180°; O4-C5-C6-F7 -180° | 0.000
2: C2-C3-O4-C5 -136°; C3-O4-C5-C6 -176°; O4-C5-C6-F7 -180° | 0.052
3: C2-C3-O4-C5 -157°; C3-O4-C5-C6 -91°; O4-C5-C6-F7 61° | 0.052
4: C2-C3-O4-C5 -13°; C3-O4-C5-C6 95°; O4-C5-C6-F7 176° | 0.061

**C1CC[C@H]2C[C@H]3CCNC[C@H]3N[C@H]2CC1**

1: differs in other angles | 0.000
2: differs in other angles | 0.017
3: differs in other angles | 0.049
4: differs in other angles | 0.061
5: differs in other angles | 0.131